Computed geometry (gas phase, Å, at the energy minimum):

12
C3H7NSi
C -0.289 0.163 -0.613
C 0.776 -0.594 -0.743
H 1.333 -0.555 -1.676
Si 1.332 -1.722 0.627
N -1.398 2.124 0.275
H -0.483 2.541 0.354
H -2.334 0.476 -0.654
H 1.321 -3.127 0.173
H 0.423 -1.563 1.775
C -1.366 0.876 -0.383
H -2.029 2.774 -0.169
H 2.714 -1.394 1.034

Structure: NC=C=C[SiH3]

25
C10H13NO
H -4.390 -0.853 0.972
C 3.174 2.360 -0.655
C -2.709 -0.920 -0.365
C -0.551 -0.421 0.630
H 3.603 -0.828 -1.068
H 3.610 2.408 0.348
H 1.414 -0.136 1.494
H 3.570 3.173 -1.257
C 0.902 -0.234 0.541
H 1.168 -0.220 -1.553
H 2.090 2.467 -0.569
H -2.982 -1.662 -2.234
C -1.174 -0.250 1.869
H -0.863 -0.916 -1.442
C 1.634 -0.163 -0.576
H 3.487 0.067 0.458
H -0.578 0.007 2.734
H -4.347 -1.679 -1.289
C 3.120 0.015 -0.574
C -2.550 -0.405 1.985
C -3.319 -0.735 0.880
N -3.484 -1.203 -1.492
O 3.534 1.158 -1.301
H -3.029 -0.269 2.944
C -1.331 -0.762 -0.478

Structure: COC/C=C/c1cccc(N)c1

49
C21H25NO2
O 0.568 3.929 -0.644
H -1.783 3.428 0.362
C 1.256 -1.457 1.893
H -0.394 -3.300 -2.704
C -0.132 2.422 3.161
C -2.083 -2.525 0.125
C 1.172 2.650 2.731
C 1.036 -0.718 -2.236
C 1.412 3.152 1.457
C -1.200 2.704 2.315
C 1.070 3.511 -2.905
H -0.787 -2.662 3.323
C -0.969 3.205 1.038
H 1.578 -2.426 2.279
H -0.435 -4.453 -1.370
H -0.381 -3.515 1.006
N 0.185 -1.133 -1.266
H -2.769 -3.921 -1.435
H -0.435 -0.456 -0.860
C -0.604 -2.537 0.566
C -2.107 -3.064 -1.325
H 1.492 -0.701 2.642
C 1.334 1.254 -3.733
C 0.168 -2.493 -0.761
H -2.103 -1.654 2.718
H -0.315 2.033 4.153
H -2.466 -2.294 -2.007
H 2.003 2.437 3.388
H 1.201 -2.825 -0.670
H 1.549 3.022 -4.929
C 1.041 0.762 -2.467
H -0.779 -0.923 3.625
C 0.802 3.008 -1.636
H 1.075 4.581 -3.056
H -2.701 -3.118 0.797
C 0.337 3.422 0.622
H -2.215 2.536 2.649
C 1.336 2.630 -3.944
C 0.782 1.639 -1.412
O 1.757 -1.482 -2.859
C -0.651 -3.421 -1.654
H 2.417 3.329 1.100
H -0.524 -0.488 1.212
C -1.028 -1.689 2.890
H 1.555 0.559 -4.529
H 1.839 -1.239 0.999
H -2.474 -1.504 0.164
C -0.240 -1.474 1.602
H 0.611 1.259 -0.416

Structure: CC(C)[C@H]1CCC[C@H]1NC(=O)c1cccc(Oc2ccccc2)c1

49
C21H25NO2
C -0.999 -0.708 -0.769
H 4.190 3.398 -0.456
C 3.749 2.128 -2.142
H -2.557 -6.213 -0.130
C -2.600 -2.495 -0.859
C 1.755 3.623 0.715
H 1.504 5.637 1.468
C -2.952 -0.511 -2.164
H 0.408 2.085 1.486
H -2.302 -7.302 2.091
H 4.226 0.734 -0.574
C -2.610 -5.638 0.783
O 0.672 -0.591 0.914
C -2.545 -5.472 3.189
C 2.088 2.910 -0.593
H -2.826 -3.500 3.989
H 4.779 2.119 -2.495
H -3.094 -2.429 1.782
C 3.423 3.308 -1.231
H 3.370 4.258 -1.759
H 3.215 0.009 -1.816
H -2.430 -5.938 4.156
H 2.265 1.074 0.586
H -1.481 1.030 -1.955
H 1.291 3.141 -1.313
H 2.543 3.365 1.432
C 2.162 1.368 -0.456
C 0.276 -0.193 -0.171
C 0.419 3.156 1.284
C 3.403 0.927 -1.264
H 0.597 0.943 -1.827
C -2.918 -3.492 1.854
C -2.832 -4.270 0.705
C -3.371 -1.772 -1.764
C -1.769 0.028 -1.669
O -3.046 -3.756 -0.556
H -4.288 -2.207 -2.134
N 0.934 0.739 -0.903
C -1.416 -1.972 -0.359
H 1.000 5.426 -0.207
C 1.749 5.136 0.532
H 3.100 2.156 -3.022
H 2.716 5.509 0.195
C -2.471 -6.237 2.029
H -3.559 0.060 -2.851
H -0.390 3.377 0.584
C -2.766 -4.103 3.094
H -0.812 -2.517 0.352
H 0.200 3.674 2.218

Structure: CC(C)[C@H]1CCC[C@@H]1NC(=O)c1cccc(Oc2ccccc2)c1